# Proton affinities of C=CN1CCC(Br)C1, calculated (isolated molecules, 298.15 K, ±1.9 kJ/mol)

ion formed: atom, proton affinity (kJ/mol)
C=C[NH+]1CCC(Br)C1: N, 921